**Conformers (computed, isolated molecules, atoms numbered as in the SMILES, hydrogens last, machine-learned potential, ±0.1 kcal/mol)**

C=C[C@H]1CC[C@H]1[S@@](C)=O

| conformer | shape | relative energy (kcal/mol) |
| --- | --- | --- |
| 1 | C1-C2-C3-C4 131°; C5-C6-S7-C8 -74° | 0.00 |
| 2 | C1-C2-C3-C4 131°; C5-C6-S7-C8 -76° | 0.58 |
| 3 | C1-C2-C3-C4 132°; C5-C6-S7-C8 -175° | 0.99 |
| 4 | C1-C2-C3-C4 133°; C5-C6-S7-C8 176° | 1.24 |

C=C[C@H]1CC[C@H]1SC

| conformer | shape | relative energy (kcal/mol) |
| --- | --- | --- |
| 1 | C1-C2-C3-C4 125°; C5-C6-S7-C8 -180° | 0.00 |
| 2 | C1-C2-C3-C4 133°; C5-C6-S7-C8 -72° | 0.90 |
| 3 | C1-C2-C3-C4 13°; C5-C6-S7-C8 -74° | 1.58 |

C=C[C@H]1CC[C@@H]1SC

| conformer | shape | relative energy (kcal/mol) |
| --- | --- | --- |
| 1 | C1-C2-C3-C4 128°; C5-C6-S7-C8 180° | 0.00 |
| 2 | C1-C2-C3-C4 130°; C5-C6-S7-C8 75° | 0.57 |
| 3 | C1-C2-C3-C4 11°; C5-C6-S7-C8 73° | 0.61 |
| 4 | C1-C2-C3-C4 7°; C5-C6-S7-C8 -180° | 0.67 |

C=C[C@H]1CC[C@H]1[SiH3]

| conformer | shape | relative energy (kcal/mol) |
| --- | --- | --- |
| 1 | C1-C2-C3-C4 6° | 0.00 |
| 2 | C1-C2-C3-C4 137° | 0.81 |
| 3 | C1-C2-C3-C4 7° | 1.45 |

C=C[C@H]1CC[C@@H]1[SiH3]

| conformer | shape | relative energy (kcal/mol) |
| --- | --- | --- |
| 1 | C1-C2-C3-C4 131° | 0.00 |
| 2 | C1-C2-C3-C4 133° | 0.85 |
| 3 | C1-C2-C3-C4 -54° | 2.04 |

C=C[C@H]1CC[C@H]1[Si](C)(C)C

| conformer | shape | relative energy (kcal/mol) |
| --- | --- | --- |
| 1 | C1-C2-C3-C4 7°; C5-C6-Si7-C8 -71° | 0.00 |
| 2 | C1-C2-C3-C4 130°; C5-C6-Si7-C8 171° | 0.20 |